Vibrations (computed, isolated molecules, harmonic)

COC(=O)[C@H]1CC[C@H]2CCC[C@H]21, C10H16O2

Frequencies (harmonic, cm-1): 34, 66, 95, 150, 157, 193, 204, 282, 327, 340, 372, 436, 526, 542, 574, 676, 709, 775, 800, 826, 874, 905, 915, 931, 937, 958, 973, 1000, 1028, 1034, 1061, 1073, 1091, 1132, 1153, 1185, 1202, 1210, 1215, 1224, 1233, 1247, 1277, 1298, 1311, 1319, 1329, 1336, 1344, 1351, 1364, 1379, 1403, 1479, 1493, 1495, 1496, 1499, 1508, 1509, 1517, 1790, 3026, 3032, 3038, 3039, 3049, 3059, 3063, 3064, 3082, 3092, 3098, 3100, 3106, 3115, 3144, 3176
Zero-point energy: 6.785 eV
Entropy at 298.15 K (vibrations below 60 cm^-1 counted as 60): 437.8 J/(mol K)
Rotational constants (GHz): 1.691, 0.666, 0.560

CCO[C@H]1[C@H](CNCO)[C@H](C(N)=O)[C@H](C#N)[C@H](Cl)C[C@H]1B(O)O, C13H23BClN3O5

Frequencies (harmonic, cm-1): 15, 37, 40, 45, 48, 59, 62, 70, 85, 102, 112, 137, 150, 172, 179, 193, 205, 216, 241, 253, 260, 287, 302, 309, 322, 340, 368, 390, 434, 442, 456, 478, 489, 507, 528, 544, 556, 564, 569, 615, 629, 638, 654, 672, 694, 720, 751, 783, 816, 826, 860, 892, 905, 917, 941, 942, 967, 991, 1009, 1016, 1039, 1048, 1055, 1071, 1075, 1088, 1127, 1133, 1145, 1156, 1175, 1185, 1188, 1193, 1210, 1225, 1241, 1267, 1279, 1289, 1295, 1313, 1322, 1334, 1337, 1349, 1364, 1372, 1386, 1397, 1400, 1404, 1409, 1414, 1422, 1423, 1426, 1442, 1449, 1493, 1502, 1506, 1509, 1517, 1528, 1531, 1649, 1762, 2288, 2971, 2996, 2997, 3020, 3022, 3035, 3038, 3042, 3049, 3057, 3063, 3097, 3106, 3109, 3114, 3130, 3134, 3521, 3580, 3630, 3776, 3847, 3869
Zero-point energy: 10.398 eV
Entropy at 298.15 K (vibrations below 60 cm^-1 counted as 60): 702.2 J/(mol K)
Rotational constants (GHz): 0.278, 0.202, 0.160

CCO[C@H]1[C@H](CNCO)[C@@H](C(N)=O)[C@@H](C#N)[C@H](Cl)C[C@@H]1B(O)O, C13H23BClN3O5

Frequencies (harmonic, cm-1): 26, 36, 49, 56, 64, 74, 78, 99, 99, 114, 121, 133, 139, 164, 173, 196, 216, 234, 243, 258, 277, 285, 305, 321, 338, 347, 375, 398, 426, 430, 441, 469, 497, 511, 513, 521, 545, 557, 586, 602, 623, 626, 645, 668, 698, 730, 783, 790, 806, 824, 839, 874, 881, 909, 945, 956, 976, 985, 998, 1018, 1030, 1044, 1046, 1058, 1087, 1106, 1110, 1131, 1137, 1145, 1161, 1170, 1183, 1191, 1193, 1224, 1242, 1260, 1270, 1280, 1301, 1310, 1318, 1328, 1336, 1345, 1370, 1385, 1395, 1400, 1405, 1410, 1411, 1422, 1430, 1434, 1437, 1453, 1454, 1497, 1500, 1507, 1511, 1519, 1524, 1534, 1640, 1752, 2288, 3023, 3033, 3046, 3052, 3055, 3059, 3060, 3071, 3073, 3073, 3075, 3102, 3109, 3112, 3120, 3128, 3131, 3546, 3584, 3716, 3721, 3869, 3874
Zero-point energy: 10.427 eV
Entropy at 298.15 K (vibrations below 60 cm^-1 counted as 60): 691.8 J/(mol K)
Rotational constants (GHz): 0.285, 0.219, 0.161

CO/N=C\[C@]1([Si](C)(C)C)CC[C@H](O[C@@H](C)CO)CO1, C13H27NO4Si

Frequencies (harmonic, cm-1): 15, 32, 36, 42, 54, 85, 98, 117, 123, 132, 147, 155, 178, 181, 191, 199, 204, 213, 218, 223, 236, 243, 276, 290, 304, 323, 349, 376, 394, 405, 422, 465, 504, 510, 535, 633, 640, 659, 670, 683, 700, 704, 751, 770, 774, 820, 840, 854, 866, 868, 881, 889, 912, 916, 932, 955, 993, 1001, 1018, 1039, 1081, 1095, 1111, 1117, 1138, 1145, 1150, 1155, 1178, 1184, 1226, 1230, 1241, 1253, 1282, 1287, 1294, 1304, 1323, 1342, 1352, 1361, 1364, 1374, 1389, 1393, 1421, 1423, 1436, 1454, 1455, 1463, 1467, 1468, 1468, 1478, 1483, 1488, 1496, 1498, 1503, 1509, 1511, 1516, 1670, 2986, 3008, 3026, 3027, 3028, 3029, 3029, 3036, 3046, 3052, 3068, 3097, 3105, 3105, 3108, 3110, 3111, 3112, 3120, 3121, 3121, 3124, 3126, 3139, 3149, 3162, 3817
Zero-point energy: 10.761 eV
Entropy at 298.15 K (vibrations below 60 cm^-1 counted as 60): 675.7 J/(mol K)
Rotational constants (GHz): 0.530, 0.194, 0.165

COc1ccc([C@H](O)C(=O)C[SiH3])cc1, C10H14O3Si

Frequencies (harmonic, cm-1): 44, 47, 53, 90, 102, 129, 165, 176, 190, 246, 265, 301, 351, 381, 420, 423, 466, 494, 530, 538, 556, 584, 624, 642, 712, 729, 739, 799, 822, 839, 860, 873, 920, 938, 952, 960, 974, 983, 1029, 1063, 1082, 1122, 1142, 1157, 1183, 1192, 1214, 1225, 1231, 1269, 1290, 1324, 1339, 1377, 1432, 1451, 1456, 1480, 1507, 1518, 1554, 1631, 1663, 1749, 2252, 2269, 2279, 2995, 3022, 3056, 3090, 3122, 3160, 3168, 3188, 3207, 3221, 3682
Zero-point energy: 5.970 eV
Entropy at 298.15 K (vibrations below 60 cm^-1 counted as 60): 506.3 J/(mol K)
Rotational constants (GHz): 1.039, 0.380, 0.324